Calculated vibrations (isolated molecules, harmonic):

**COC[C@H]1C[C@H]1/C=C/NC(C)=O, C9H15NO2**

Harmonic vibrations (cm^-1): 30, 50, 52, 66, 80, 104, 116, 177, 197, 236, 255, 295, 325, 361, 437, 481, 492, 504, 615, 628, 648, 773, 836, 842, 884, 934, 967, 983, 1000, 1006, 1034, 1057, 1067, 1087, 1125, 1141, 1166, 1176, 1190, 1213, 1233, 1250, 1256, 1289, 1301, 1313, 1394, 1407, 1425, 1432, 1478, 1481, 1496, 1500, 1502, 1512, 1528, 1548, 1729, 1759, 2971, 2995, 3003, 3051, 3054, 3130, 3139, 3148, 3154, 3160, 3162, 3170, 3219, 3243, 3649
Zero-point energy: 608.4 kJ/mol
Entropy at 298.15 K (vibrations below 60 cm^-1 counted as 60): 499.4 J/(mol K)
Rotational constants (GHz): 1.640, 0.366, 0.317

**COC[C@H]1C[C@H]1/C=C/P(C)C, C9H17OP**

Harmonic vibrations (cm^-1): 26, 45, 62, 84, 105, 118, 189, 194, 200, 215, 234, 262, 275, 314, 335, 362, 426, 478, 615, 687, 720, 766, 784, 811, 834, 848, 882, 896, 929, 938, 966, 993, 1013, 1032, 1068, 1086, 1123, 1141, 1168, 1170, 1190, 1224, 1245, 1262, 1287, 1312, 1316, 1328, 1388, 1422, 1430, 1466, 1468, 1477, 1481, 1482, 1499, 1500, 1511, 1528, 1668, 2970, 2996, 3002, 3022, 3024, 3052, 3087, 3109, 3110, 3127, 3128, 3142, 3151, 3154, 3164, 3170, 3247
Zero-point energy: 637.2 kJ/mol
Entropy at 298.15 K (vibrations below 60 cm^-1 counted as 60): 498.5 J/(mol K)
Rotational constants (GHz): 1.499, 0.418, 0.368

**COC[C@H]1C[C@H]1/C=C\[SiH3], C7H14OSi**

Harmonic vibrations (cm^-1): 70, 72, 105, 131, 165, 210, 222, 243, 284, 335, 379, 417, 498, 545, 640, 663, 738, 766, 833, 842, 860, 940, 958, 963, 984, 989, 1010, 1031, 1046, 1068, 1122, 1130, 1158, 1179, 1198, 1215, 1234, 1244, 1285, 1351, 1381, 1412, 1452, 1482, 1498, 1504, 1509, 1521, 1641, 2221, 2251, 2279, 2979, 2994, 3014, 3049, 3109, 3132, 3136, 3140, 3157, 3174, 3232
Zero-point energy: 504.8 kJ/mol
Entropy at 298.15 K (vibrations below 60 cm^-1 counted as 60): 428.4 J/(mol K)
Rotational constants (GHz): 1.464, 1.265, 0.806

**COC[C@H]1C[C@@H]1/C=C/[SiH3], C7H14OSi**

Harmonic vibrations (cm^-1): 40, 65, 87, 104, 111, 147, 187, 234, 257, 312, 317, 422, 480, 545, 629, 655, 800, 812, 824, 866, 908, 948, 955, 966, 978, 981, 1013, 1028, 1069, 1090, 1110, 1124, 1164, 1182, 1204, 1229, 1237, 1241, 1282, 1344, 1352, 1402, 1457, 1482, 1500, 1511, 1512, 1524, 1659, 2239, 2244, 2252, 2964, 2992, 3001, 3046, 3122, 3130, 3141, 3146, 3151, 3172, 3237
Zero-point energy: 503.5 kJ/mol
Entropy at 298.15 K (vibrations below 60 cm^-1 counted as 60): 447.0 J/(mol K)
Rotational constants (GHz): 3.306, 0.465, 0.426